Distorted molecules: calculated positions (Å) and forces (eV/Å, ±0.009); atoms in the order of the SMILES, hydrogens last

# OC1C=C1

Energy above the relaxed shape: 0.087 eV

atom x y z Fx Fy Fz
O1 -1.237 0.854 0.603 -1.215 0.105 0.449
C2 0.021 0.648 0.109 1.339 -0.701 -0.384
C3 0.323 -0.401 -0.906 0.402 0.102 2.188
C4 0.761 -0.636 0.324 -1.056 1.234 -1.959
H5 -1.705 0.014 0.623 0.064 0.095 -0.014
H6 0.561 1.578 0.122 0.027 0.268 -0.083
H7 0.166 -0.802 -1.861 -0.128 -0.277 -1.085
H8 1.229 -1.295 0.980 0.566 -0.826 0.888

# C[S@](=O)[C@@H](Cc1cccs1)N=O

Energy above the relaxed shape: 10.935 eV

atom x y z Fx Fy Fz
C1 -1.218 -1.498 -1.320 -4.234 10.592 0.760
S2 -2.088 -1.214 0.445 2.660 -1.048 -0.675
O3 -2.606 0.145 0.452 -0.342 1.131 0.200
C4 -0.333 -1.264 1.424 -0.999 3.869 -1.502
C5 0.396 0.189 1.509 -20.544 -0.910 -5.206
C6 0.795 0.595 0.365 5.225 4.937 -11.683
C7 0.495 1.685 -0.574 -13.716 -2.657 16.112
C8 1.053 1.969 -1.550 14.685 1.846 -15.567
C9 2.369 1.076 -1.655 -1.865 0.675 -0.322
S10 2.251 -0.012 -0.343 0.614 0.126 -0.485
N11 -0.681 -1.794 2.766 -2.892 -20.070 -20.711
O12 -0.586 -1.137 3.527 2.687 18.927 22.263
H13 -2.096 -1.110 -1.897 0.422 -1.972 -0.149
H14 -0.837 -2.347 -1.177 2.834 -6.883 -0.191
H15 -0.582 -0.562 -1.500 0.014 -1.800 0.734
H16 0.314 -1.662 0.727 1.065 -2.661 -0.881
H17 0.922 0.135 2.147 12.408 -1.065 14.997
H18 -0.583 0.889 1.839 2.596 -1.357 -0.508
H19 -0.529 2.293 -0.447 2.010 -1.410 0.604
H20 1.137 2.784 -2.290 -1.148 -0.507 0.737
H21 3.168 0.966 -2.469 -1.477 0.235 1.468